# Enthalpies of isomers, computed (isolated molecules, 298.15 K, ±1.2 kJ/mol)

## C13H17NO4S

| isomer | relative enthalpy (kJ/mol) |
| --- | --- |
| CS(=O)(=O)[C@H]1CC[C@H](COc2cccc(C=O)c2)N1 | 0.0 |
| CS(=O)(=O)[C@H]1CC[C@@H](COc2cccc(C=O)c2)N1 | 0.2 |

## C10H20N2

| isomer | relative enthalpy (kJ/mol) |
| --- | --- |
| NC[C@H]1CCC[C@H]2CCCN[C@@H]21 | 0.0 |
| NC[C@H]1CCC[C@@H]2CCCN[C@H]21 | 4.8 |
| NC[C@H]1CCC[C@H]2CCCN[C@H]21 | 6.2 |
| NC[C@H]1CCC[C@@H]2CCCN[C@@H]21 | 14.6 |

## C15H19N5

| isomer | relative enthalpy (kJ/mol) |
| --- | --- |
| CC(C)n1cc(/C=C\[C@H]2CCCc3cnnnc32)cn1 | 0.0 |
| CC(C)n1cc(/C=C/[C@H]2CCCc3cnnnc32)cn1 | 4.6 |